**Bond dissociation enthalpies (calculated, gas phase, 298.15 K, machine-learned potential, ±0.4 kcal/mol)**

**Nc1coc(C(=O)O)n1**

{"bond": "C-N", "radicals_formed": "amino radical ([NH2]) + O=C(O)c1n[c]co1", "bond_dissociation_enthalpy_kcal_per_mol": 111.3}
{"bond": "C-C", "radicals_formed": "Nc1co[c]n1 + O=[C]O", "bond_dissociation_enthalpy_kcal_per_mol": 108.8}
{"bond": "C-O", "radicals_formed": "Nc1coc([C]=O)n1 + hydroxyl radical ([OH])", "bond_dissociation_enthalpy_kcal_per_mol": 109.7}
{"bond": "N-H", "radicals_formed": "[NH]c1coc(C(=O)O)n1 + hydrogen atom ([H])", "bond_dissociation_enthalpy_kcal_per_mol": 89.9}
{"bond": "C-H", "radicals_formed": "Nc1[c]oc(C(=O)O)n1 + hydrogen atom ([H])", "bond_dissociation_enthalpy_kcal_per_mol": 119.9}
{"bond": "O-H", "radicals_formed": "Nc1coc(C([O])=O)n1 + hydrogen atom ([H])", "bond_dissociation_enthalpy_kcal_per_mol": 111.4}

**O=NOC[SiH3]**

{"bond": "N-O", "radicals_formed": "[N]=O + [O]C[SiH3]", "bond_dissociation_enthalpy_kcal_per_mol": 34.3}
{"bond": "C-O", "radicals_formed": "[O]N=O + [CH2][SiH3]", "bond_dissociation_enthalpy_kcal_per_mol": 53.0}
{"bond": "C-Si", "radicals_formed": "[CH2]ON=O + [SiH3]", "bond_dissociation_enthalpy_kcal_per_mol": 79.9}
{"bond": "C-H", "radicals_formed": "O=NO[CH][SiH3] + hydrogen atom ([H])", "bond_dissociation_enthalpy_kcal_per_mol": 91.2}
{"bond": "Si-H", "radicals_formed": "O=NOC[SiH2] + hydrogen atom ([H])", "bond_dissociation_enthalpy_kcal_per_mol": 92.7}

**CC(CCF)C(N)=O**

{"bond": "C-C", "radicals_formed": "methyl radical ([CH3]) + NC(=O)[CH]CCF", "bond_dissociation_enthalpy_kcal_per_mol": 84.4}
{"bond": "C-C", "radicals_formed": "C[CH]C(N)=O + [CH2]CF", "bond_dissociation_enthalpy_kcal_per_mol": 84.6}
{"bond": "C-C", "radicals_formed": "[CH2]C(C)C(N)=O + [CH2]F", "bond_dissociation_enthalpy_kcal_per_mol": 93.8}
{"bond": "C-F", "radicals_formed": "[CH2]CC(C)C(N)=O + fluorine atom ([F])", "bond_dissociation_enthalpy_kcal_per_mol": 114.3}
{"bond": "C-C", "radicals_formed": "C[CH]CCF + N[C]=O", "bond_dissociation_enthalpy_kcal_per_mol": 87.0}
{"bond": "C-N", "radicals_formed": "CC([C]=O)CCF + amino radical ([NH2])", "bond_dissociation_enthalpy_kcal_per_mol": 99.6}
{"bond": "C-H", "radicals_formed": "[CH2]C(CCF)C(N)=O + hydrogen atom ([H])", "bond_dissociation_enthalpy_kcal_per_mol": 102.3}
{"bond": "C-H", "radicals_formed": "C[C](CCF)C(N)=O + hydrogen atom ([H])", "bond_dissociation_enthalpy_kcal_per_mol": 93.4}
{"bond": "C-H", "radicals_formed": "CC([CH]CF)C(N)=O + hydrogen atom ([H])", "bond_dissociation_enthalpy_kcal_per_mol": 100.0}
{"bond": "C-H", "radicals_formed": "CC(C[CH]F)C(N)=O + hydrogen atom ([H])", "bond_dissociation_enthalpy_kcal_per_mol": 100.0}
{"bond": "N-H", "radicals_formed": "CC(CCF)C([NH])=O + hydrogen atom ([H])", "bond_dissociation_enthalpy_kcal_per_mol": 112.7}

**SN1CCCCC1**

{"bond": "N-S", "radicals_formed": "sulfanyl radical ([SH]) + C1CC[N]CC1", "bond_dissociation_enthalpy_kcal_per_mol": 63.3}
{"bond": "S-H", "radicals_formed": "[S]N1CCCCC1 + hydrogen atom ([H])", "bond_dissociation_enthalpy_kcal_per_mol": 70.4}
{"bond": "C-H", "radicals_formed": "SN1[CH]CCCC1 + hydrogen atom ([H])", "bond_dissociation_enthalpy_kcal_per_mol": 93.7}
{"bond": "C-H", "radicals_formed": "SN1C[CH]CCC1 + hydrogen atom ([H])", "bond_dissociation_enthalpy_kcal_per_mol": 100.3}
{"bond": "C-H", "radicals_formed": "SN1CC[CH]CC1 + hydrogen atom ([H])", "bond_dissociation_enthalpy_kcal_per_mol": 99.4}